# Conformers, computed (isolated molecules, atoms numbered as in the SMILES, hydrogens last, ±0.004 eV)

## C=C[C@H](C=O)C[C@H](C)C=C

conformer: shape | relative energy (eV)
- 1: C1-C2-C3-C4 -107°; C2-C3-C4-O5 -111°; C2-C3-C6-C7 -172°; C3-C6-C7-C8 -176°; C6-C7-C9-C10 -120° | 0.000
- 2: C1-C2-C3-C4 26°; C2-C3-C4-O5 -114°; C2-C3-C6-C7 -170°; C3-C6-C7-C8 -177°; C6-C7-C9-C10 -118° | 0.027
- 3: C1-C2-C3-C4 111°; C2-C3-C4-O5 107°; C2-C3-C6-C7 -176°; C3-C6-C7-C8 -173°; C6-C7-C9-C10 -115° | 0.037
- 4: C1-C2-C3-C4 -106°; C2-C3-C4-O5 -121°; C2-C3-C6-C7 -60°; C3-C6-C7-C8 -60°; C6-C7-C9-C10 -118° | 0.040
- 5: C1-C2-C3-C4 -106°; C2-C3-C4-O5 -119°; C2-C3-C6-C7 -59°; C3-C6-C7-C8 -60°; C6-C7-C9-C10 122° | 0.047

## CSc1nnc2nc(C)ccc2n1

- 1: C1-S2-C3-N4 -180° | 0.000
- 2: C1-S2-C3-N4 0° | 0.026

## COc1c(N(C)c2ccccc2)c(CF)nn1[Si](C)(C)C

- 1: C1-O2-C3-C4 17°; C3-C4-N5-C6 -103°; C4-N5-C7-C8 5°; C4-C13-C14-F15 -71°; N16-N17-Si18-C19 -119° | 0.000
- 2: C1-O2-C3-C4 -8°; C3-C4-N5-C6 -99°; C4-N5-C7-C8 -18°; C4-C13-C14-F15 -66°; N16-N17-Si18-C19 119° | 0.003
- 3: C1-O2-C3-C4 -1°; C3-C4-N5-C6 -103°; C4-N5-C7-C8 166°; C4-C13-C14-F15 -68°; N16-N17-Si18-C19 -121° | 0.003
- 4: C1-O2-C3-C4 -15°; C3-C4-N5-C6 -95°; C4-N5-C7-C8 -20°; C4-C13-C14-F15 -64°; N16-N17-Si18-C19 -117° | 0.005

## Cc1n[nH]c(O[C@H](C)C(F)(F)F)n1

- 1: N4-C5-O6-C7 179°; C5-O6-C7-C8 -85°; O6-C7-C9-F10 -179° | 0.000
- 2: N4-C5-O6-C7 -171°; C5-O6-C7-C8 -135°; O6-C7-C9-F10 -57° | 0.019
- 3: N4-C5-O6-C7 179°; C5-O6-C7-C8 -86°; O6-C7-C9-F10 -178° | 0.041
- 4: N4-C5-O6-C7 174°; C5-O6-C7-C8 51°; O6-C7-C9-F10 72° | 0.207